Reaction thermochemistry (calculated, isolated molecules, 298.15 K, machine-learned potential, ±0.02 eV)

{"reaction": "C=CC(N)CCO + O -> NC(CCO)CCO", "type": "addition of water to the C=C bond", "heat_of_reaction_ev": -0.374}
{"reaction": "C=CC(N)CCO -> C=CC(N)CC=O + [H][H]", "type": "loss of hydrogen from the alcohol", "heat_of_reaction_ev": 0.784}
{"reaction": "C=CC(N)CCO + O -> CC(O)C(N)CCO", "type": "addition of water to the C=C bond", "heat_of_reaction_ev": -0.533}
{"reaction": "C=CC(N)CCO + ClCl -> C=CC(N)CC(O)Cl + Cl", "type": "chlorination of a saturated carbon", "heat_of_reaction_ev": -1.572}
{"reaction": "C=CC(N)CCO + Br -> CC(Br)C(N)CCO", "type": "addition of hydrogen bromide to the C=C bond", "heat_of_reaction_ev": -0.813}
{"reaction": "C=CC(N)CCO + [H][H] -> CCC(N)CCO", "type": "hydrogenation of the C=C bond", "heat_of_reaction_ev": -1.324}
{"reaction": "C=CC(N)CCO + C=CC=C -> NC(CCO)C1CC=CCC1", "type": "Diels-Alder reaction with 1,3-butadiene", "heat_of_reaction_ev": -1.682}
{"reaction": "C=CC(N)CCO + ClCl -> C=CC(N)C(Cl)CO + Cl", "type": "chlorination of a saturated carbon", "heat_of_reaction_ev": -1.237}
{"reaction": "C=CCC(N)C(F)F + Cl -> CC(Cl)CC(N)C(F)F", "type": "addition of hydrogen chloride to the C=C bond", "heat_of_reaction_ev": -0.719}
{"reaction": "C=CCC(N)C(F)F + O -> NC(CCCO)C(F)F", "type": "addition of water to the C=C bond", "heat_of_reaction_ev": -0.328}
{"reaction": "C=CCC(N)C(F)F + Br -> CC(Br)CC(N)C(F)F", "type": "addition of hydrogen bromide to the C=C bond", "heat_of_reaction_ev": -0.804}
{"reaction": "C=CCC(N)C(F)F + C -> C=CCC(C)N + FCF", "type": "exchange of groups with methane", "heat_of_reaction_ev": 0.415}
{"reaction": "C=CCC(N)C(F)F + [H][H] -> CCCC(N)C(F)F", "type": "hydrogenation of the C=C bond", "heat_of_reaction_ev": -1.272}
{"reaction": "C=CCC(N)C(F)F + BrBr -> NC(CC(Br)CBr)C(F)F", "type": "addition of bromine to the C=C bond", "heat_of_reaction_ev": -1.233}
{"reaction": "C=CCC(N)C(F)F + ClCl -> C=CCC(N)(Cl)C(F)F + Cl", "type": "chlorination of a saturated carbon", "heat_of_reaction_ev": -1.342}
{"reaction": "C=CCC(N)C(F)F + C -> C=CCCN + CC(F)F", "type": "exchange of groups with methane", "heat_of_reaction_ev": 0.227}
{"reaction": "C=CCC(N)CBr + C -> C=CCC(C)N + CBr", "type": "exchange of groups with methane", "heat_of_reaction_ev": 0.229}
{"reaction": "C=CCC(N)CBr + ClCl -> C=CCC(N)(Cl)CBr + Cl", "type": "chlorination of a saturated carbon", "heat_of_reaction_ev": -1.477}
{"reaction": "C=CCC(N)CBr + O -> NC(CBr)CCCO", "type": "addition of water to the C=C bond", "heat_of_reaction_ev": -0.335}
{"reaction": "C=CCC(N)CBr + Br -> CC(Br)CC(N)CBr", "type": "addition of hydrogen bromide to the C=C bond", "heat_of_reaction_ev": -0.831}
{"reaction": "C=CCC(N)CBr + Br -> NC(CBr)CCCBr", "type": "addition of hydrogen bromide to the C=C bond", "heat_of_reaction_ev": -0.685}
{"reaction": "C=CCC(N)CBr + [H][H] -> CCCC(N)CBr", "type": "hydrogenation of the C=C bond", "heat_of_reaction_ev": -1.273}
{"reaction": "C=CCC(N)CBr + Cl -> C=CCC(N)CCl + Br", "type": "exchange of bromine for chlorine", "heat_of_reaction_ev": 0.095}
{"reaction": "C=CCC(N)CBr + BrBr -> NC(CBr)CC(Br)CBr", "type": "addition of bromine to the C=C bond", "heat_of_reaction_ev": -1.231}
{"reaction": "C=CCC(N)CC(=O)O + Br -> CC(Br)CC(N)CC(=O)O", "type": "addition of hydrogen bromide to the C=C bond", "heat_of_reaction_ev": -0.796}
{"reaction": "C=CCC(N)CC(=O)O + O -> CC(O)CC(N)CC(=O)O", "type": "addition of water to the C=C bond", "heat_of_reaction_ev": -0.502}
{"reaction": "C=CCC(N)CC(=O)O + BrBr -> NC(CC(=O)O)CC(Br)CBr", "type": "addition of bromine to the C=C bond", "heat_of_reaction_ev": -1.187}
{"reaction": "C=CCC(N)CC(=O)O + Cl -> NC(CCCCl)CC(=O)O", "type": "addition of hydrogen chloride to the C=C bond", "heat_of_reaction_ev": -0.539}
{"reaction": "C=CCC(N)CC(=O)O + ClCl -> C=CCC(N)(Cl)CC(=O)O + Cl", "type": "chlorination of a saturated carbon", "heat_of_reaction_ev": -1.501}
{"reaction": "C=CCC(N)CC(=O)O + [H][H] -> CCCC(N)CC(=O)O", "type": "hydrogenation of the C=C bond", "heat_of_reaction_ev": -1.254}
{"reaction": "C=CCC(N)CC(=O)O + O -> NC(CCCO)CC(=O)O", "type": "addition of water to the C=C bond", "heat_of_reaction_ev": -0.323}
{"reaction": "C=CCC(N)CC(=O)O + CO -> C=CCC(N)CC(=O)OC + O", "type": "esterification with methanol", "heat_of_reaction_ev": -0.182}
{"reaction": "C=CCC(N)CC(=O)OC + Cl -> COC(=O)CC(N)CCCCl", "type": "addition of hydrogen chloride to the C=C bond", "heat_of_reaction_ev": -0.608}
{"reaction": "C=CCC(N)CC(=O)OC + ClCl -> C=CCC(N)(Cl)CC(=O)OC + Cl", "type": "chlorination of a saturated carbon", "heat_of_reaction_ev": -1.581}
{"reaction": "C=CCC(N)CC(=O)OC + Cl -> COC(=O)CC(N)CC(C)Cl", "type": "addition of hydrogen chloride to the C=C bond", "heat_of_reaction_ev": -0.744}
{"reaction": "C=CCC(N)CC(=O)OC + Br -> COC(=O)CC(N)CC(C)Br", "type": "addition of hydrogen bromide to the C=C bond", "heat_of_reaction_ev": -0.840}
{"reaction": "C=CCC(N)CC(=O)OC + C -> C=CCC(N)CC + COC=O", "type": "exchange of groups with methane", "heat_of_reaction_ev": 0.454}
{"reaction": "C=CCC(N)CC(=O)OC + ClCl -> C=CC(Cl)C(N)CC(=O)OC + Cl", "type": "chlorination of a saturated carbon", "heat_of_reaction_ev": -1.284}
{"reaction": "C=CCC(N)CC(=O)OC + Br -> COC(=O)CC(N)CCCBr", "type": "addition of hydrogen bromide to the C=C bond", "heat_of_reaction_ev": -0.714}
{"reaction": "C=CCC(N)CC(=O)OC + O -> COC(=O)CC(N)CC(C)O", "type": "addition of water to the C=C bond", "heat_of_reaction_ev": -0.628}
{"reaction": "C=CCC(N)CC1CC1 + C -> C=C + CCC(N)CC1CC1", "type": "exchange of groups with methane", "heat_of_reaction_ev": 0.251}
{"reaction": "C=CCC(N)CC1CC1 + [H][H] -> CCCC(N)CC1CC1", "type": "hydrogenation of the C=C bond", "heat_of_reaction_ev": -1.292}
{"reaction": "C=CCC(N)CC1CC1 + C=CC=C -> NC(CC1CC=CCC1)CC1CC1", "type": "Diels-Alder reaction with 1,3-butadiene", "heat_of_reaction_ev": -1.669}
{"reaction": "C=CCC(N)CC1CC1 + O -> CC(O)CC(N)CC1CC1", "type": "addition of water to the C=C bond", "heat_of_reaction_ev": -0.616}
{"reaction": "C=CCC(N)CC1CC1 + Cl -> NC(CCCCl)CC1CC1", "type": "addition of hydrogen chloride to the C=C bond", "heat_of_reaction_ev": -0.628}
{"reaction": "C=CCC(N)CC1CC1 + O -> NC(CCCO)CC1CC1", "type": "addition of water to the C=C bond", "heat_of_reaction_ev": -0.365}
{"reaction": "C=CCC(N)CC1CC1 + ClCl -> C=CCC(N)CC1CC1Cl + Cl", "type": "chlorination of a saturated carbon", "heat_of_reaction_ev": -1.244}
{"reaction": "C=CCC(N)CC1CC1 + ClCl -> C=CC(Cl)C(N)CC1CC1 + Cl", "type": "chlorination of a saturated carbon", "heat_of_reaction_ev": -1.347}
{"reaction": "C=CCC(N)CCC + ClCl -> C=CCC(N)C(Cl)CC + Cl", "type": "chlorination of a saturated carbon", "heat_of_reaction_ev": -1.355}
{"reaction": "C=CCC(N)CCC + ClCl -> C=CCC(N)CC(C)Cl + Cl", "type": "chlorination of a saturated carbon", "heat_of_reaction_ev": -1.367}
{"reaction": "C=CCC(N)CCC + Br -> CCCC(N)CCCBr", "type": "addition of hydrogen bromide to the C=C bond", "heat_of_reaction_ev": -0.720}
{"reaction": "C=CCC(N)CCC + O -> CCCC(N)CC(C)O", "type": "addition of water to the C=C bond", "heat_of_reaction_ev": -0.499}
{"reaction": "C=CCC(N)CCC + [H][H] -> CCCC(N)CCC", "type": "hydrogenation of the C=C bond", "heat_of_reaction_ev": -1.251}
{"reaction": "C=CCC(N)CCC + Br -> CCCC(N)CC(C)Br", "type": "addition of hydrogen bromide to the C=C bond", "heat_of_reaction_ev": -0.844}
{"reaction": "C=CCC(N)CCC + O -> CCCC(N)CCCO", "type": "addition of water to the C=C bond", "heat_of_reaction_ev": -0.374}
{"reaction": "C=CCC(N)CCC + C -> C=CCC(N)CC + CC", "type": "exchange of groups with methane", "heat_of_reaction_ev": 0.115}
{"reaction": "C=CCC(N)CF + BrBr -> NC(CF)CC(Br)CBr", "type": "addition of bromine to the C=C bond", "heat_of_reaction_ev": -1.307}
{"reaction": "C=CCC(N)CF + O -> CC(O)CC(N)CF", "type": "addition of water to the C=C bond", "heat_of_reaction_ev": -0.545}
{"reaction": "C=CCC(N)CF + C=CC=C -> NC(CF)CC1CC=CCC1", "type": "Diels-Alder reaction with 1,3-butadiene", "heat_of_reaction_ev": -1.672}
{"reaction": "C=CCC(N)CF + C -> C=CCC + NCCF", "type": "exchange of groups with methane", "heat_of_reaction_ev": 0.258}
{"reaction": "C=CCC(N)CF + O -> NC(CF)CCCO", "type": "addition of water to the C=C bond", "heat_of_reaction_ev": -0.424}
{"reaction": "C=CCC(N)CF + Cl -> NC(CF)CCCCl", "type": "addition of hydrogen chloride to the C=C bond", "heat_of_reaction_ev": -0.640}
{"reaction": "C=CCC(N)CF + Br -> NC(CF)CCCBr", "type": "addition of hydrogen bromide to the C=C bond", "heat_of_reaction_ev": -0.724}
{"reaction": "C=CCC(N)CF + C -> C=CCCN + CCF", "type": "exchange of groups with methane", "heat_of_reaction_ev": 0.233}
{"reaction": "C=CCC(N)COC(C)=O + O -> C=CCC(N)CO + CC(=O)O", "type": "hydrolysis of the C(=O)-O bond", "heat_of_reaction_ev": 0.140}
{"reaction": "C=CCC(N)COC(C)=O + ClCl -> C=CC(Cl)C(N)COC(C)=O + Cl", "type": "chlorination of a saturated carbon", "heat_of_reaction_ev": -1.294}
{"reaction": "C=CCC(N)COC(C)=O + Br -> CC(=O)OCC(N)CCCBr", "type": "addition of hydrogen bromide to the C=C bond", "heat_of_reaction_ev": -0.699}
{"reaction": "C=CCC(N)COC(C)=O + BrBr -> CC(=O)OCC(N)CC(Br)CBr", "type": "addition of bromine to the C=C bond", "heat_of_reaction_ev": -1.258}
{"reaction": "C=CCC(N)COC(C)=O + [H][H] -> CCCC(N)COC(C)=O", "type": "hydrogenation of the C=C bond", "heat_of_reaction_ev": -1.262}
{"reaction": "C=CCC(N)COC(C)=O + C -> C=CCC(C)N + COC(C)=O", "type": "exchange of groups with methane", "heat_of_reaction_ev": 0.242}
{"reaction": "C=CCC(N)COC(C)=O + Cl -> CC(=O)OCC(N)CCCCl", "type": "addition of hydrogen chloride to the C=C bond", "heat_of_reaction_ev": -0.639}
{"reaction": "C=CCC(N)COC(C)=O + ClCl -> C=CCC(N)(Cl)COC(C)=O + Cl", "type": "chlorination of a saturated carbon", "heat_of_reaction_ev": -1.565}
{"reaction": "C=CCC(N)CS + Cl -> NC(CS)CCCCl", "type": "addition of hydrogen chloride to the C=C bond", "heat_of_reaction_ev": -0.563}
{"reaction": "C=CCC(N)CS + ClCl -> C=CCC(N)C(S)Cl + Cl", "type": "chlorination of a saturated carbon", "heat_of_reaction_ev": -1.274}
{"reaction": "C=CCC(N)CS + [H][H] -> CCCC(N)CS", "type": "hydrogenation of the C=C bond", "heat_of_reaction_ev": -1.256}
{"reaction": "C=CCC(N)CS + O -> CC(O)CC(N)CS", "type": "addition of water to the C=C bond", "heat_of_reaction_ev": -0.604}
{"reaction": "C=CCC(N)CS + ClCl -> C=CC(Cl)C(N)CS + Cl", "type": "chlorination of a saturated carbon", "heat_of_reaction_ev": -1.289}
{"reaction": "C=CCC(N)CS + C=CC=C -> NC(CS)CC1CC=CCC1", "type": "Diels-Alder reaction with 1,3-butadiene", "heat_of_reaction_ev": -1.640}
{"reaction": "C=CCC(N)CS + C -> C=CCC(C)N + CS", "type": "exchange of groups with methane", "heat_of_reaction_ev": 0.211}
{"reaction": "C=CCC(N)CS + C -> C=C + CCC(N)CS", "type": "exchange of groups with methane", "heat_of_reaction_ev": 0.268}
{"reaction": "C=CCC(N)CSC + C -> C=C + CCC(N)CSC", "type": "exchange of groups with methane", "heat_of_reaction_ev": 0.223}
{"reaction": "C=CCC(N)CSC + O -> CSCC(N)CC(C)O", "type": "addition of water to the C=C bond", "heat_of_reaction_ev": -0.638}
{"reaction": "C=CCC(N)CSC + C=CC=C -> CSCC(N)CC1CC=CCC1", "type": "Diels-Alder reaction with 1,3-butadiene", "heat_of_reaction_ev": -1.704}
{"reaction": "C=CCC(N)CSC + BrBr -> CSCC(N)CC(Br)CBr", "type": "addition of bromine to the C=C bond", "heat_of_reaction_ev": -1.245}
{"reaction": "C=CCC(N)CSC + C -> C=CCCN + CCSC", "type": "exchange of groups with methane", "heat_of_reaction_ev": 0.289}
{"reaction": "C=CCC(N)CSC + ClCl -> C=CCC(N)CSCCl + Cl", "type": "chlorination of a saturated carbon", "heat_of_reaction_ev": -1.216}
{"reaction": "C=CCC(N)CSC + Cl -> CSCC(N)CCCCl", "type": "addition of hydrogen chloride to the C=C bond", "heat_of_reaction_ev": -0.602}
{"reaction": "C=CCC(N)CSC + Cl -> CSCC(N)CC(C)Cl", "type": "addition of hydrogen chloride to the C=C bond", "heat_of_reaction_ev": -0.760}
{"reaction": "C=CCC(N)[N+](=O)[O-] + 3 [H][H] -> C=CCC(N)N + 2 O", "type": "reduction of the nitro group with hydrogen", "heat_of_reaction_ev": -4.412}
{"reaction": "C=CCC(N)[N+](=O)[O-] + [H][H] -> CCCC(N)[N+](=O)[O-]", "type": "hydrogenation of the C=C bond", "heat_of_reaction_ev": -1.291}
{"reaction": "C=CCC(N)[N+](=O)[O-] + C -> C=C + CCC(N)[N+](=O)[O-]", "type": "exchange of groups with methane", "heat_of_reaction_ev": 0.226}
{"reaction": "C=CCC(N)[N+](=O)[O-] + Br -> CC(Br)CC(N)[N+](=O)[O-]", "type": "addition of hydrogen bromide to the C=C bond", "heat_of_reaction_ev": -0.825}
{"reaction": "C=CCC(N)[N+](=O)[O-] + C -> C=CC + CC(N)[N+](=O)[O-]", "type": "exchange of groups with methane", "heat_of_reaction_ev": 0.109}
{"reaction": "C=CCC(N)[N+](=O)[O-] + C=CC=C -> NC(CC1CC=CCC1)[N+](=O)[O-]", "type": "Diels-Alder reaction with 1,3-butadiene", "heat_of_reaction_ev": -1.708}
{"reaction": "C=CCC(N)[N+](=O)[O-] + Cl -> NC(CCCCl)[N+](=O)[O-]", "type": "addition of hydrogen chloride to the C=C bond", "heat_of_reaction_ev": -0.610}
{"reaction": "C=CCC(N)[N+](=O)[O-] + BrBr -> NC(CC(Br)CBr)[N+](=O)[O-]", "type": "addition of bromine to the C=C bond", "heat_of_reaction_ev": -1.126}